Effects of one substituent (calculated, gas phase, 298.15 K, ±0.03 eV):

Addition of hydrogen cyanide to the carbonyl group with C#N:

substituent: molecule | product | reaction enthalpy (eV)
methoxycarbonyl: COC(=O)C(O)C(=O)CCCl | COC(=O)C(O)C(O)(C#N)CCCl | -0.508
2-hydroxyethyl: O=C(CCCl)C(O)CCO | N#CC(O)(CCCl)C(O)CCO | -0.490
H: O=C(CO)CCCl | N#CC(O)(CO)CCCl | -0.478
chloromethyl: O=C(CCCl)C(O)CCl | N#CC(O)(CCCl)C(O)CCl | -0.454
fluoromethyl: O=C(CCCl)C(O)CF | N#CC(O)(CCCl)C(O)CF | -0.451
mercapto: O=C(CCCl)C(O)S | N#CC(O)(CCCl)C(O)S | -0.426

Bond dissociation enthalpy:

substituent: molecule | product | bond dissociation enthalpy (eV)
mercapto: CC(=O)OCC(C)OC(=O)CS | C[C](COC(C)=O)OC(=O)CS + [H] | 4.296
H: CC(=O)OCC(C)OC(C)=O | C[C](COC(C)=O)OC(C)=O + [H] | 4.296
trifluoromethyl: CC(=O)OCC(C)OC(=O)CC(F)(F)F | C[C](COC(C)=O)OC(=O)CC(F)(F)F + [H] | 4.299
phenoxy: CC(=O)OCC(C)OC(=O)COc1ccccc1 | C[C](COC(C)=O)OC(=O)COc1ccccc1 + [H] | 4.315
phenyl: CC(=O)OCC(C)OC(=O)Cc1ccccc1 | C[C](COC(C)=O)OC(=O)Cc1ccccc1 + [H] | 4.315
tert-butyl: CC(=O)OCC(C)OC(=O)CC(C)(C)C | C[C](COC(C)=O)OC(=O)CC(C)(C)C + [H] | 4.319

Oxime formation with NO:

substituent: molecule | product | reaction enthalpy (eV)
nitro: C#CCC(=O)C[N+](=O)[O-] | C#CCC(C[N+](=O)[O-])=NO + O | -0.603
trifluoromethyl: C#CCC(=O)CC(F)(F)F | C#CCC(CC(F)(F)F)=NO + O | -0.548
oxiranyl: C#CCC(=O)CC1CO1 | C#CCC(CC1CO1)=NO + O | -0.519
methylsulfonyl: C#CCC(=O)CS(C)(=O)=O | C#CCC(CS(C)(=O)=O)=NO + O | -0.505
dimethylamino: C#CCC(=O)CN(C)C | C#CCC(CN(C)C)=NO + O | -0.501
benzyl: C#CCC(=O)CCc1ccccc1 | C#CCC(CCc1ccccc1)=NO + O | -0.501
carboxy: C#CCC(=O)CC(=O)O | C#CCC(CC(=O)O)=NO + O | -0.495
vinyl: C#CCC(=O)CC=C | C#CCC(CC=C)=NO + O | -0.494
methylthio: C#CCC(=O)CSC | C#CCC(CSC)=NO + O | -0.491
H: (2-oxopropyl)acetylene, C#CCC(C)=O | C#CCC(C)=NO + O | -0.480
cyclopropyl: C#CCC(=O)CC1CC1 | C#CCC(CC1CC1)=NO + O | -0.478
aminomethyl: C#CCC(=O)CCN | C#CCC(CCN)=NO + O | -0.429
carboxymethyl: C#CCC(=O)CCC(=O)O | C#CCC(CCC(=O)O)=NO + O | -0.427